Calculated enthalpies of homolysis (isolated molecules, 298.15 K, machine-learned potential, ±0.5 kcal/mol)

C=CCOC(=O)c1cccc(N(C)C)c1

| bond | radicals formed | enthalpy of homolysis (kcal/mol) |
| --- | --- | --- |
| C-H | C=CCOC(=O)c1[c]ccc(N(C)C)c1 + [H] | 114.8 |
| C-H | C=CCOC(=O)c1c[c]cc(N(C)C)c1 + [H] | 112.4 |
| C-H | C=CCOC(=O)c1[c]c(N(C)C)ccc1 + [H] | 112.2 |
| C-H | [CH]=CCOC(=O)c1cccc(N(C)C)c1 + [H] | 111.7 |
| C-H | C=CCOC(=O)c1cc[c]c(N(C)C)c1 + [H] | 111.3 |
| C-H | C=[C]COC(=O)c1cccc(N(C)C)c1 + [H] | 109.5 |
| C-C | C=CCO[C]=O + CN(C)c1c[c]ccc1 | 107.7 |
| C-O | C=CC[O] + CN(C)c1cccc([C]=O)c1 | 100.2 |
| C-C | [CH]=C + [CH2]OC(=O)c1cccc(N(C)C)c1 | 99.0 |
| C-N | C=CCOC(=O)c1c[c]ccc1 + C[N]C | 95.2 |
| C-H | [CH2]N(C)c1cccc(C(=O)OCC=C)c1 + [H] | 90.1 |
| C-H | C=C[CH]OC(=O)c1cccc(N(C)C)c1 + [H] | 82.8 |
| C-O | [CH2]C=C + CN(C)c1cccc(C([O])=O)c1 | 73.3 |
| C-N | C=CCOC(=O)c1cccc([N]C)c1 + [CH3] | 70.6 |

COc1ccc(CCN(C)C)cc1

| bond | radicals formed | enthalpy of homolysis (kcal/mol) |
| --- | --- | --- |
| C-H | COc1[c]cc(CCN(C)C)cc1 + [H] | 112.4 |
| C-H | COc1c[c]c(CCN(C)C)cc1 + [H] | 112.3 |
| C-C | COc1cc[c]cc1 + [CH2]CN(C)C | 103.1 |
| C-O | C[O] + CN(C)CCc1cc[c]cc1 | 101.6 |
| C-H | [CH2]Oc1ccc(CCN(C)C)cc1 + [H] | 97.4 |
| C-H | [CH2]N(C)CCc1ccc(OC)cc1 + [H] | 92.5 |
| C-H | COc1ccc(C[CH]N(C)C)cc1 + [H] | 92.0 |
| C-H | COc1ccc([CH]CN(C)C)cc1 + [H] | 87.3 |
| C-N | [CH2]Cc1ccc(OC)cc1 + C[N]C | 79.6 |
| C-N | C[N]CCc1ccc(OC)cc1 + [CH3] | 77.9 |
| C-C | [CH2]c1ccc(OC)cc1 + [CH2]N(C)C | 68.5 |
| C-O | [CH3] + CN(C)CCc1ccc([O])cc1 | 63.6 |

Sc1ccc(C2CC2)nc1

| bond | radicals formed | enthalpy of homolysis (kcal/mol) |
| --- | --- | --- |
| C-H | Sc1c[c]c(C2CC2)nc1 + [H] | 112.7 |
| C-H | Sc1[c]cc(C2CC2)nc1 + [H] | 112.1 |
| C-C | Sc1cc[c]nc1 + [CH]1CC1 | 111.2 |
| C-H | Sc1ccc(C2[CH]C2)nc1 + [H] | 109.8 |
| C-H | Sc1[c]nc(C2CC2)cc1 + [H] | 106.5 |
| C-H | Sc1ccc([C]2CC2)nc1 + [H] | 100.0 |
| C-S | [SH] + [c]1ccc(C2CC2)nc1 | 88.0 |
| S-H | [S]c1ccc(C2CC2)nc1 + [H] | 78.8 |

C#CCS(=O)(=O)NCOC

| bond | radicals formed | enthalpy of homolysis (kcal/mol) |
| --- | --- | --- |
| C-H | [C]#CCS(=O)(=O)NCOC + [H] | 133.9 |
| C-C | [C]#C + [CH2]S(=O)(=O)NCOC | 125.7 |
| N-H | C#CCS(=O)(=O)[N]COC + [H] | 104.7 |
| C-H | C#CCS(=O)(=O)NCO[CH2] + [H] | 97.2 |
| C-H | C#CCS(=O)(=O)N[CH]OC + [H] | 97.1 |
| C-H | C#C[CH]S(=O)(=O)NCOC + [H] | 92.1 |
| C-N | C#CCS([NH])(=O)=O + [CH2]OC | 91.6 |
| C-O | C#CCS(=O)(=O)N[CH2] + C[O] | 87.2 |
| C-O | C#CCS(=O)(=O)NC[O] + [CH3] | 84.8 |
| N-S | C#CC[S](=O)=O + COC[NH] | 77.5 |
| C-S | C#C[CH2] + COCN[S](=O)=O | 62.3 |

CC(=O)OC1COC(C(=O)N=[N+]=[N-])C1

| bond | radicals formed | enthalpy of homolysis (kcal/mol) |
| --- | --- | --- |
| C-O | C[C]=O + [N-]=[N+]=NC(=O)C1CC([O])CO1 | 101.3 |
| C-H | CC(=O)O[C]1COC(C(=O)N=[N+]=[N-])C1 + [H] | 100.0 |
| C-H | CC(=O)OC1[CH]C(C(=O)N=[N+]=[N-])OC1 + [H] | 99.8 |
| C-H | [CH2]C(=O)OC1COC(C(=O)N=[N+]=[N-])C1 + [H] | 98.8 |
| C-C | [CH3] + [N-]=[N+]=NC(=O)C1CC(O[C]=O)CO1 | 95.5 |
| C-H | CC(=O)OC1[CH]OC(C(=O)N=[N+]=[N-])C1 + [H] | 94.2 |
| C-O | CC([O])=O + [N-]=[N+]=NC(=O)C1C[CH]CO1 | 88.8 |
| C-C | CC(=O)OC1C[CH]OC1 + [N-]=[N+]=N[C]=O | 83.6 |
| C-H | CC(=O)OC1CO[C](C(=O)N=[N+]=[N-])C1 + [H] | 82.4 |
| C-N | CC(=O)OC1COC([C]=O)C1 + [N]=[N+]=[N-] | 78.0 |

N#Cc1cc(F)no1

| bond | radicals formed | enthalpy of homolysis (kcal/mol) |
| --- | --- | --- |
| C-C | [C]#N + Fc1c[c]on1 | 133.0 |
| C-F | N#Cc1c[c]no1 + [F] | 127.0 |
| C-H | N#Cc1[c]c(F)no1 + [H] | 124.0 |

C=CC(C)CNC(C)=O

| bond | radicals formed | enthalpy of homolysis (kcal/mol) |
| --- | --- | --- |
| C-H | [CH]=CC(C)CNC(C)=O + [H] | 111.2 |
| N-H | C=CC(C)C[N]C(C)=O + [H] | 107.9 |
| C-H | C=[C]C(C)CNC(C)=O + [H] | 107.9 |
| C-H | [CH2]C(C=C)CNC(C)=O + [H] | 102.0 |
| C-C | [CH]=C + C[CH]CNC(C)=O | 100.5 |
| C-H | [CH2]C(=O)NCC(C)C=C + [H] | 98.4 |
| C-N | C=CC(C)C[NH] + C[C]=O | 97.3 |
| C-N | [CH2]C(C)C=C + CC([NH])=O | 97.2 |
| C-H | C=CC(C)[CH]NC(C)=O + [H] | 93.1 |
| C-C | C=CC(C)CN[C]=O + [CH3] | 88.4 |
| C-H | C=C[C](C)CNC(C)=O + [H] | 84.5 |
| C-C | C=C[CH]CNC(C)=O + [CH3] | 77.1 |
| C-C | C=C[CH]C + [CH2]NC(C)=O | 68.7 |

CC(=O)OC(O)(C#N)Cc1ccc(Cl)cc1

| bond | radicals formed | enthalpy of homolysis (kcal/mol) |
| --- | --- | --- |
| C-H | CC(=O)OC(O)(C#N)Cc1c[c]c(Cl)cc1 + [H] | 114.5 |
| C-H | CC(=O)OC(O)(C#N)Cc1[c]cc(Cl)cc1 + [H] | 113.2 |
| O-H | CC(=O)OC([O])(C#N)Cc1ccc(Cl)cc1 + [H] | 112.0 |
| C-C | CC(=O)O[C](O)Cc1ccc(Cl)cc1 + [C]#N | 111.0 |
| C-C | [CH2]C(O)(C#N)OC(C)=O + Clc1cc[c]cc1 | 106.8 |
| C-O | C[C]=O + N#CC([O])(O)Cc1ccc(Cl)cc1 | 102.3 |
| C-H | [CH2]C(=O)OC(O)(C#N)Cc1ccc(Cl)cc1 + [H] | 99.2 |
| C-Cl | CC(=O)OC(O)(C#N)Cc1cc[c]cc1 + [Cl] | 97.1 |
| C-C | [CH3] + N#CC(O)(Cc1ccc(Cl)cc1)O[C]=O | 97.0 |
| C-O | CC(=O)O[C](C#N)Cc1ccc(Cl)cc1 + [OH] | 94.7 |
| C-H | CC(=O)OC(O)(C#N)[CH]c1ccc(Cl)cc1 + [H] | 92.9 |
| C-O | CC([O])=O + N#C[C](O)Cc1ccc(Cl)cc1 | 80.8 |
| C-C | CC(=O)O[C](O)C#N + [CH2]c1ccc(Cl)cc1 | 72.8 |